Reaction thermochemistry (computed, isolated molecules, 298.15 K, from a machine-learned potential, ±0.8 kcal/mol)

reaction: type, heat of reaction (kcal/mol)
- COC(=O)N1CCC(C)CC1 + ClCl -> COC(=O)N1CCC(C)CC1Cl + Cl: chlorination of a saturated carbon, -33.6
- COC(=O)N1CCC(C2CC2)CC1 + O -> CO + O=C(O)N1CCC(C2CC2)CC1: hydrolysis of the C(=O)-O bond, 3.9
- COC(=O)N1CCC(C=O)CC1 + ClCl -> COC(=O)N1CCC(C=O)C(Cl)C1 + Cl: chlorination of a saturated carbon, -29.8
- COC(=O)N1CCC(CN)CC1 + ClCl -> COC(=O)N1CCC(Cl)(CN)CC1 + Cl: chlorination of a saturated carbon, -34.6
- COC(=O)N1CCC(CO)CC1 -> COC(=O)N1CCC(C=O)CC1 + [H][H]: loss of hydrogen from the alcohol, 17.3
- COC(=O)N1CCC(Cc2ccccc2)CC1 + O[N+](=O)[O-] -> COC(=O)N1CCC(Cc2cccc([N+](=O)[O-])c2)CC1 + O: nitration of the aromatic ring with nitric acid, -30.7
- COC(=O)N1CCC(NC(C)=O)CC1 + C -> CC + COC(=O)N1CCC(NC=O)CC1: exchange of groups with methane, 8.6
- COC(=O)N1CCC(OC(C)=O)CC1 + O -> CC(=O)O + COC(=O)N1CCC(O)CC1: hydrolysis of the C(=O)-O bond, 4.2
- COC(=O)N1CCC(SC)CC1 + ClCl -> COC(=O)N1CCC(SC)C(Cl)C1 + Cl: chlorination of a saturated carbon, -30.0
- COC(=O)N1CCC([N+](=O)[O-])CC1 + O -> CO + O=C(O)N1CCC([N+](=O)[O-])CC1: hydrolysis of the C(=O)-O bond, 4.2
- COC(=O)N1CCC(c2ccccc2)CC1 + O[N+](=O)[O-] -> COC(=O)N1CCC(c2ccccc2[N+](=O)[O-])CC1 + O: nitration of the aromatic ring with nitric acid, -27.7
- COC(=O)N1CCCCC1 + ClCl -> COC(=O)N1CCC(Cl)CC1 + Cl: chlorination of a saturated carbon, -31.7